# Conformers, calculated (isolated molecules, atoms numbered as in the SMILES, hydrogens last, ±0.4 kJ/mol)

## Clc1cscc1C1CC1

conformer	shape	relative energy (kJ/mol)
1	C5-C6-C7-C8 93°	0.00
2	C5-C6-C7-C8 -144°	6.38

## NC[C@@H]1C=C[C@H](N)C=C1

conformer	shape	relative energy (kJ/mol)
1	H10-N1-C2-C3 59°; N1-C2-C3-C4 62°; C5-C6-N7-H18 -57°	0.00
2	H10-N1-C2-C3 -171°; N1-C2-C3-C4 67°; C5-C6-N7-H18 -50°	2.56
3	H10-N1-C2-C3 169°; N1-C2-C3-C4 -63°; C5-C6-N7-H18 61°	5.08
4	H10-N1-C2-C3 76°; N1-C2-C3-C4 -61°; C5-C6-N7-H18 60°	5.20
5	H10-N1-C2-C3 -77°; N1-C2-C3-C4 -175°; C5-C6-N7-H18 60°	14.27

## NC[C@@H]1C=C[C@@H](N)C=C1

conformer	shape	relative energy (kJ/mol)
1	H10-N1-C2-C3 59°; N1-C2-C3-C4 62°; C5-C6-N7-H18 -62°	0.00
2	H10-N1-C2-C3 76°; N1-C2-C3-C4 -61°; C5-C6-N7-H18 -174°	5.41
3	H10-N1-C2-C3 -56°; N1-C2-C3-C4 -62°; C5-C6-N7-H18 -174°	5.80
4	H10-N1-C2-C3 57°; N1-C2-C3-C4 -174°; C5-C6-N7-H18 70°	5.90
5	H10-N1-C2-C3 60°; N1-C2-C3-C4 61°; C5-C6-N7-H18 56°	6.43

## B(Cc1ccncc1)C1CC1

conformer	shape	relative energy (kJ/mol)
1	C9-B1-C2-C3 1°; B1-C2-C3-C4 -87°; C2-B1-C9-C10 148°	0.00
2	C9-B1-C2-C3 95°; B1-C2-C3-C4 87°; C2-B1-C9-C10 152°	3.67
3	C9-B1-C2-C3 -155°; B1-C2-C3-C4 -70°; C2-B1-C9-C10 146°	4.05
4	C9-B1-C2-C3 123°; B1-C2-C3-C4 -104°; C2-B1-C9-C10 -35°	5.49

## C[C@H](C/N=C/[C@H]1CCC[C@@H]([N+](=O)[O-])CO1)c1nnco1

conformer	shape	relative energy (kJ/mol)
1	C1-C2-C3-N4 175°; C2-C3-N4-C5 118°; N4-C5-C6-C7 -1°; C9-C10-N11-O12 75°; C1-C2-C16-N17 80°	0.00
2	C1-C2-C3-N4 -68°; C2-C3-N4-C5 -122°; N4-C5-C6-C7 -128°; C9-C10-N11-O12 -103°; C1-C2-C16-N17 158°	5.55
3	C1-C2-C3-N4 -61°; C2-C3-N4-C5 -114°; N4-C5-C6-C7 3°; C9-C10-N11-O12 84°; C1-C2-C16-N17 7°	14.13
4	C1-C2-C3-N4 64°; C2-C3-N4-C5 -125°; N4-C5-C6-C7 100°; C9-C10-N11-O12 82°; C1-C2-C16-N17 119°	17.91
5	C1-C2-C3-N4 -177°; C2-C3-N4-C5 -121°; N4-C5-C6-C7 81°; C9-C10-N11-O12 -103°; C1-C2-C16-N17 -110°	21.02

## C[C@H](C/N=C/[C@@H]1CCC[C@@H]([N+](=O)[O-])CO1)c1nnco1

conformer	shape	relative energy (kJ/mol)
1	C1-C2-C3-N4 -59°; C2-C3-N4-C5 -120°; N4-C5-C6-C7 -84°; C9-C10-N11-O12 -99°; C1-C2-C16-N17 135°	0.00
2	C1-C2-C3-N4 -175°; C2-C3-N4-C5 -119°; N4-C5-C6-C7 -17°; C9-C10-N11-O12 -88°; C1-C2-C16-N17 44°	3.64
3	C1-C2-C3-N4 -59°; C2-C3-N4-C5 -120°; N4-C5-C6-C7 -96°; C9-C10-N11-O12 50°; C1-C2-C16-N17 138°	4.79
4	C1-C2-C3-N4 64°; C2-C3-N4-C5 -122°; N4-C5-C6-C7 -14°; C9-C10-N11-O12 -155°; C1-C2-C16-N17 -124°	7.72
5	C1-C2-C3-N4 64°; C2-C3-N4-C5 125°; N4-C5-C6-C7 -95°; C9-C10-N11-O12 25°; C1-C2-C16-N17 13°	9.41